Conformers of C#C/N=C\C=C\C1CC1 (computed, isolated molecules, atoms numbered as in the SMILES, hydrogens last, ±0.4 kJ/mol):

conformer	shape	ΔE (kJ/mol)
1	N3-C4-C5-C6 180°; C5-C6-C7-C8 35°	0.00
2	N3-C4-C5-C6 0°; C5-C6-C7-C8 -146°	7.32
3	N3-C4-C5-C6 -2°; C5-C6-C7-C8 -8°	16.09

18
C#C/N=C\C=C\C1CC1 conformer 1, 0.00 kJ/mol
C 3.40 0.45 -1.76
C 2.47 -0.23 -2.11
N 1.50 -1.02 -2.60
C 0.39 -1.13 -1.96
C 0.03 -0.47 -0.72
C -1.17 -0.67 -0.16
C -1.65 -0.06 1.09
C -1.23 1.35 1.45
C -0.67 0.21 2.22
H 4.23 1.05 -1.45
H -0.35 -1.79 -2.40
H 0.77 0.18 -0.27
H -1.86 -1.34 -0.66
H -2.65 -0.34 1.39
H -0.58 1.85 0.74
H -1.96 1.99 1.92
H -1.02 0.05 3.23
H 0.35 -0.08 2.04

18
C#C/N=C\C=C\C1CC1 conformer 2, 7.32 kJ/mol
C 1.85 0.66 2.63
C 2.34 0.15 1.65
N 3.05 -0.41 0.67
C 2.54 -0.77 -0.46
C 1.19 -0.67 -0.97
C 0.11 -0.17 -0.34
C -1.22 -0.11 -0.94
C -2.11 1.06 -0.59
C -2.42 -0.28 -0.03
H 1.39 1.11 3.48
H 3.26 -1.21 -1.14
H 1.06 -1.06 -1.98
H 0.21 0.22 0.66
H -1.32 -0.51 -1.94
H -2.74 1.45 -1.38
H -1.70 1.81 0.07
H -3.27 -0.82 -0.42
H -2.22 -0.45 1.02

18
C#C/N=C\C=C\C1CC1 conformer 3, 16.09 kJ/mol
C 3.41 -0.56 -1.24
C 3.03 0.31 -0.48
N 2.79 1.32 0.36
C 1.61 1.65 0.77
C 0.30 1.08 0.48
C 0.02 0.07 -0.35
C -1.32 -0.50 -0.57
C -2.51 -0.11 0.25
C -1.89 -1.45 0.47
H 3.70 -1.33 -1.90
H 1.61 2.49 1.45
H -0.51 1.57 1.01
H 0.83 -0.40 -0.89
H -1.52 -0.79 -1.59
H -3.46 -0.07 -0.26
H -2.39 0.64 1.02
H -2.41 -2.33 0.12
H -1.30 -1.59 1.37